**Geometry and vibrations, calculated (gas phase, Å, at the energy minimum)**

C[Si](C)(C)c1cc(CCO)c(N)cn1, C10H18N2OSi:

32
C[Si](C)(C)c1cc(CCO)c(N)cn1 C10H18N2OSi
C -0.429 -1.596 0.158
N -1.529 0.937 -0.368
C -2.290 -0.101 -0.048
H 1.040 -4.200 1.904
O -0.783 -3.425 2.511
H -0.603 3.792 0.466
C -1.810 -1.387 0.234
H 2.813 1.072 -1.674
H 0.952 4.550 0.102
H -0.623 -3.503 3.452
C 0.186 -2.950 0.382
N -2.692 -2.430 0.506
H -0.461 -3.727 -0.030
H -3.634 -2.117 0.676
C 0.210 2.866 -2.572
H 1.438 -0.634 -0.247
H 0.405 2.113 -3.336
H 1.045 -2.467 2.293
C 0.365 -0.499 -0.171
H -0.864 3.052 -2.550
C 0.465 -3.273 1.839
H 0.841 3.315 1.360
H 3.196 2.734 -1.236
C -0.189 0.754 -0.427
H 2.970 1.527 0.026
Si 0.787 2.286 -0.895
C 2.608 1.861 -0.948
H -3.360 0.079 -0.010
H 0.712 3.789 -2.868
H 1.135 -2.996 -0.153
H -2.369 -3.036 1.247
C 0.469 3.612 0.378

Frequencies (harmonic, cm-1): 25, 46, 78, 88, 126, 145, 153, 169, 173, 179, 183, 191, 212, 232, 242, 281, 301, 356, 362, 402, 430, 438, 487, 549, 623, 637, 677, 678, 701, 706, 733, 754, 765, 777, 796, 861, 863, 866, 881, 904, 910, 926, 984, 1059, 1102, 1117, 1131, 1180, 1246, 1262, 1267, 1282, 1283, 1290, 1306, 1313, 1328, 1379, 1413, 1450, 1456, 1462, 1462, 1468, 1471, 1479, 1482, 1506, 1526, 1608, 1630, 1680, 3017, 3024, 3027, 3028, 3041, 3065, 3095, 3106, 3106, 3110, 3111, 3118, 3119, 3134, 3154, 3535, 3639, 3863
Zero-point energy: 705 kJ/mol
Entropy at 298.15 K (vibrations below 60 cm^-1 counted as 60): 547.8 J/(mol K)
Rotational constants (GHz): 1.136, 0.318, 0.282

C[Si](C)(C)c1cc(CCO)c2c(c1)CC2, C13H20OSi:

35
C[Si](C)(C)c1cc(CCO)c2c(c1)CC2 C13H20OSi
H -2.534 -1.263 -2.234
H 1.073 3.361 -1.475
H 1.379 1.704 3.597
H -0.720 -4.182 -1.344
C 1.207 2.954 1.730
H 3.204 2.277 -0.864
H -2.796 -2.322 1.907
H -0.178 -0.048 -1.781
C -0.066 0.283 -0.752
C 0.629 2.082 2.904
H -2.590 -3.886 1.122
C 0.180 1.102 1.834
H 2.288 3.082 1.751
C -0.240 -3.248 -1.045
H -3.603 -1.089 -0.844
H 0.158 -2.777 -1.945
Si -1.452 -2.124 -0.174
C -2.880 -1.751 -1.321
H -0.865 -0.701 2.424
H -1.269 -3.195 2.060
H -0.172 2.556 3.468
H 0.735 3.930 1.617
H 2.515 0.098 -1.415
H -3.398 -2.666 -1.610
C -0.593 -0.521 0.279
C 2.690 1.990 -1.788
H 0.708 2.047 -2.599
H 3.120 2.564 -2.606
C 0.691 1.871 0.799
O 2.937 0.631 -2.095
C 1.200 2.291 -1.657
H 0.602 -3.493 -0.398
C 0.591 1.502 -0.536
C -2.083 -2.954 1.375
C -0.468 -0.102 1.615

Frequencies (harmonic, cm-1): 15, 28, 60, 83, 102, 143, 155, 161, 172, 183, 184, 189, 193, 210, 232, 263, 292, 304, 351, 362, 435, 478, 507, 534, 613, 627, 638, 675, 701, 702, 728, 758, 768, 772, 780, 853, 861, 864, 872, 889, 897, 912, 924, 948, 1015, 1043, 1057, 1091, 1096, 1118, 1183, 1192, 1204, 1212, 1225, 1235, 1274, 1281, 1288, 1289, 1294, 1316, 1366, 1384, 1425, 1431, 1458, 1459, 1461, 1468, 1470, 1471, 1478, 1479, 1484, 1499, 1516, 1626, 1643, 3007, 3025, 3026, 3027, 3041, 3059, 3068, 3096, 3106, 3107, 3108, 3108, 3110, 3112, 3113, 3114, 3125, 3132, 3175, 3804
Zero-point energy: 780 kJ/mol
Entropy at 298.15 K (vibrations below 60 cm^-1 counted as 60): 560.9 J/(mol K)
Rotational constants (GHz): 0.719, 0.358, 0.273

C[Si](C)(C)c1cc(CCO)ccc1F, C11H17FOSi:

31
C[Si](C)(C)c1cc(CCO)ccc1F C11H17FOSi
C 0.615 1.225 -3.066
H 0.204 2.129 -2.614
F -1.302 -1.372 -2.331
H 3.442 1.272 -1.453
C 2.632 0.968 -0.788
Si 1.314 0.083 -1.768
H -0.180 0.737 -3.629
H 1.266 -1.993 -3.112
H 3.063 0.328 -0.017
H -3.060 -2.030 -0.590
H -1.181 2.001 1.826
C -2.103 -1.233 1.178
H 2.448 -2.115 -1.809
C -2.210 -1.507 -0.179
H -1.329 -1.019 3.752
H -2.892 -1.549 1.848
C -1.667 1.075 3.456
H 2.828 -1.183 -3.257
H 0.134 -0.083 3.443
C -1.186 -1.096 -1.012
C 0.013 -0.173 0.801
H 1.393 1.526 -3.770
O -1.133 2.190 2.767
C -0.052 -0.426 -0.577
C -0.908 -0.213 3.148
H -1.588 1.312 4.515
C -0.990 -0.564 1.688
H 0.878 0.343 1.201
H -2.726 0.942 3.215
C 2.030 -1.446 -2.561
H 2.246 1.867 -0.306

Frequencies (harmonic, cm-1): 30, 35, 75, 86, 107, 139, 153, 166, 177, 184, 189, 197, 207, 246, 258, 303, 338, 363, 383, 440, 458, 499, 508, 605, 634, 682, 691, 703, 707, 740, 744, 774, 783, 839, 858, 866, 869, 876, 892, 930, 969, 971, 1055, 1092, 1101, 1143, 1196, 1227, 1239, 1246, 1287, 1288, 1292, 1297, 1318, 1363, 1387, 1424, 1431, 1457, 1462, 1463, 1468, 1472, 1480, 1484, 1513, 1517, 1627, 1645, 3009, 3028, 3030, 3030, 3044, 3098, 3107, 3109, 3110, 3112, 3114, 3122, 3124, 3167, 3176, 3212, 3813
Zero-point energy: 670 kJ/mol
Entropy at 298.15 K (vibrations below 60 cm^-1 counted as 60): 542.2 J/(mol K)
Rotational constants (GHz): 0.900, 0.385, 0.314

C[Si](C)(C)c1cc(CCc2cnc3ccccc3c2)cs1, C18H21NSSi:

42
C[Si](C)(C)c1cc(CCc2cnc3ccccc3c2)cs1 C18H21NSSi
C -1.986 -0.881 -0.244
C -1.498 -2.932 -1.427
H -1.152 -3.957 -1.430
H 4.421 1.053 -0.801
H 1.677 0.804 -2.264
H 1.481 -2.699 0.136
H -1.859 -2.895 -3.557
Si 2.581 -0.551 -0.391
H 3.027 -2.967 -0.674
H 0.645 1.602 4.106
C -2.384 -0.274 -1.460
C 1.723 0.441 0.937
C -0.931 2.893 2.022
H 2.125 -0.813 -2.799
C -2.285 2.149 2.029
H 4.889 -0.142 0.407
C -1.543 -2.226 -0.253
C 1.663 -0.251 -1.986
H -2.369 1.582 2.957
C 0.835 1.386 3.066
H 2.991 -2.538 1.037
C -2.337 -1.027 -2.657
C 4.359 -0.003 -0.537
H -1.235 -2.680 0.681
H -1.677 -0.520 1.866
C -2.011 -0.092 0.928
H 4.884 -0.576 -1.303
H -0.893 3.554 1.154
C -2.403 1.219 0.859
N -2.803 1.024 -1.525
H -2.647 -0.542 -3.572
C 0.226 1.940 1.972
S 2.008 0.223 2.621
C 2.515 -2.357 0.072
C -1.900 -2.326 -2.639
H -3.130 2.747 -0.487
H 0.621 -0.568 -1.909
H -3.094 2.882 2.015
C 0.749 1.395 0.763
H -0.869 3.521 2.911
C -2.802 1.715 -0.409
H 0.387 1.688 -0.214

Frequencies (harmonic, cm-1): 23, 30, 36, 42, 64, 80, 104, 115, 157, 159, 174, 177, 188, 189, 194, 200, 252, 267, 274, 309, 338, 380, 393, 420, 429, 467, 486, 513, 532, 543, 566, 618, 634, 658, 670, 679, 684, 705, 708, 710, 763, 765, 774, 775, 781, 800, 858, 862, 865, 866, 868, 878, 883, 903, 926, 949, 962, 978, 986, 1000, 1001, 1028, 1035, 1036, 1134, 1144, 1163, 1173, 1197, 1212, 1234, 1238, 1259, 1286, 1288, 1294, 1297, 1334, 1352, 1374, 1397, 1404, 1412, 1450, 1455, 1456, 1458, 1459, 1468, 1469, 1476, 1488, 1494, 1500, 1536, 1579, 1612, 1649, 1669, 3023, 3024, 3026, 3040, 3042, 3086, 3098, 3106, 3106, 3109, 3110, 3113, 3114, 3134, 3162, 3171, 3183, 3187, 3199, 3210, 3230
Zero-point energy: 895 kJ/mol
Entropy at 298.15 K (vibrations below 60 cm^-1 counted as 60): 632.8 J/(mol K)
Rotational constants (GHz): 0.329, 0.261, 0.176